Computed molecules in contact (isolated molecules, best geometry found, against the relaxed molecules far apart, from a machine-learned potential, ±0.004 eV)

pair,energy gained on contact (eV),closest contact
CSN1CC1 with dimethyl ether (COC),0.176,H···O 2.64 Å
CC[C@@H](Cl)OC with dimethyl sulfide (CSC),0.187,O···H 2.54 Å
C=C/C=N/OC with dimethyl sulfide (CSC),0.195,H···H 2.52 Å
CSC(Cl)Cl with tetrahydrofuran (C1CCOC1),0.262,H···O 2.14 Å
toluene (Cc1ccccc1) with 2-pyridone (O=c1cccc[nH]1),0.336,C···H 2.44 Å
N[C@@H]1CNC1=O with methylamine (CN),0.336,H···N 2.11 Å
O=C([SiH3])[C@@H]1CO1 with formamide (NC=O),0.458,O···H 2.00 Å
C=C(C)C(N)=O with hydrogen fluoride (F),0.497,O···H 1.64 Å